One bond to hydrogen stretched or pressed, calculated positions (Å) and forces (eV/Å, ±0.009). Atoms in the order of the SMILES, hydrogens last

| molecule | bond | relaxed length (Å) | length (Å) | force on H, away from its neighbour (eV/Å) | energy above the relaxed shape (eV) |
| --- | --- | --- | --- | --- | --- |
| N#C[C@](N)(CO)C1CCC1 | C8–H18 | 1.090 | 1.415 | -4.446 | 0.985 |

N#C[C@](N)(CO)C1CCC1

N1: at (-0.200, 2.026, -2.550); force (-0.014, -0.032, 0.050)
C2: at (-0.374, 1.333, -1.639); force (0.024, 0.042, -0.058)
C3: at (-0.641, 0.460, -0.467); force (-0.046, -0.047, -0.031)
N4: at (-1.389, -0.731, -0.835); force (-0.042, 0.039, -0.006)
C5: at (-1.498, 1.263, 0.516); force (0.013, 0.026, -0.010)
O6: at (-2.744, 1.629, -0.038); force (-0.003, 0.036, -0.025)
C7: at (0.693, 0.108, 0.186); force (-0.153, -0.257, -0.121)
C8: at (1.652, -0.880, -0.513); force (-1.809, -2.435, -1.788)
C9: at (2.011, -1.431, 0.885); force (-0.201, -0.205, -0.150)
C10: at (0.692, -0.827, 1.416); force (0.008, 0.004, 0.003)
H11: at (-2.338, -0.463, -1.065); force (-0.010, 0.020, 0.008)
H12: at (-0.990, -1.176, -1.650); force (0.002, 0.019, 0.037)
H13: at (-1.714, 0.619, 1.365); force (-0.001, -0.014, 0.016)
H14: at (-0.938, 2.136, 0.860); force (0.001, -0.008, 0.003)
H15: at (-2.593, 2.315, -0.696); force (-0.007, -0.034, 0.029)
H16: at (1.224, 1.035, 0.414); force (0.049, -0.017, -0.051)
H17: at (2.445, -0.461, -1.128); force (-0.146, -0.221, -0.193)
H18: at (0.940, -1.848, -1.261); force (2.285, 3.022, 2.328)
H19: at (2.149, -2.504, 0.983); force (0.013, 0.018, 0.025)
H20: at (2.878, -0.919, 1.300); force (0.037, 0.036, -0.053)
H21: at (0.697, -0.368, 2.401); force (0.010, 0.012, 0.002)
H22: at (-0.126, -1.540, 1.343); force (-0.007, -0.005, -0.012)